Computed electron affinities of radicals (isolated molecules, 298.15 K, from a machine-learned potential, ±0.5 kcal/mol):

radical	anion	electron affinity (kcal/mol)
C=CC1[CH]C(=O)N(SC)C1	C=CC1[CH-]C(=O)N(SC)C1	45.3
C=CC1[CH]C(=O)N(OC)C1	C=CC1[CH-]C(=O)N(OC)C1	46.4
C=CC1[CH]C(=O)N(S(C)(=O)=O)C1	C=CC1[CH-]C(=O)N(S(C)(=O)=O)C1	56.7
[CH2]S(=O)(=O)N1CC(C=C)CC1=O	C=CC1CC(=O)N(S([CH2-])(=O)=O)C1	59.9